# Computed proton affinities (gas phase, 298.15 K, machine-learned potential, ±2 kJ/mol)

## Cc1ncn(CN)n1

ion formed: atom, proton affinity (kJ/mol)
Cc1nn(CN)c[nH+]1: N, 947
Cc1ncn(CN)[nH+]1: N, 908
Cc1ncn(C[NH3+])n1: N, 872

## NCCNC(=O)CCO

[NH3+]CCNC(=O)CCO: N, 979
NCCNC(=[OH+])CCO: O, 949